# Geometry, calculated (gas phase, Å, at the energy minimum)

29
C8H14BCl3O3
C 1.711 1.020 -0.635
H -2.893 1.157 0.047
C -0.011 -1.596 1.582
H -0.871 0.705 -1.528
H -1.452 0.689 2.234
O 0.951 1.418 -3.095
H 3.412 0.068 -0.656
B 1.739 0.760 -2.202
Cl -0.865 2.754 -0.420
Cl -0.099 -1.920 -1.151
H 0.401 2.095 -2.693
H 0.561 0.868 1.142
Cl -1.873 -2.022 3.452
O 2.665 -0.128 -2.653
H 0.515 -1.084 2.392
C -1.505 -1.426 1.794
C -0.841 0.939 -0.468
C -2.121 0.402 0.173
H 1.626 -1.310 0.282
C -2.043 -0.011 1.642
O 2.892 0.533 0.005
H -3.050 0.003 2.055
H 0.233 -2.655 1.661
C 0.483 0.466 0.127
H 2.665 -0.220 -3.608
C 0.571 -1.054 0.286
H 1.691 2.103 -0.486
H -2.437 -0.464 -0.412
H -2.055 -2.090 1.130
SMILES: OB(O)[C@H](O)[C@H]1[C@H](Cl)CC[C@H](Cl)C[C@H]1Cl

29
C8H14BCl3O3
H -1.904 -1.534 1.442
H -0.812 -0.967 -1.289
H 1.267 -2.141 -1.954
H -1.333 -0.392 3.236
C 1.302 -1.359 -1.197
H -3.776 0.084 -1.258
C 0.345 0.952 0.657
C 2.450 0.896 -0.932
Cl -0.549 -3.005 -0.178
C -0.078 -1.301 -0.560
H 0.105 1.392 1.621
H 0.443 -0.974 1.469
C 1.849 1.089 0.461
O -1.661 0.199 2.556
C -1.628 -0.487 1.290
C -0.195 -0.480 0.724
H 2.368 -0.254 -2.710
H 0.833 0.456 -2.267
H 2.161 2.064 0.829
H 3.470 0.540 -0.800
H 2.304 0.348 1.125
B -2.791 0.148 0.403
H 2.040 -1.679 -0.457
C 1.712 -0.046 -1.866
H -3.349 1.281 1.835
O -3.020 -0.342 -0.846
Cl 2.657 2.480 -1.762
Cl -0.578 1.963 -0.510
O -3.629 1.069 0.939
SMILES: OB(O)[C@H](O)[C@H]1[C@H](Cl)CC[C@@H](Cl)C[C@H]1Cl